## Bonds broken and formed, calculated (isolated molecules, 298.15 K, bond dissociation enthalpies in kJ/mol, machine-learned potential, ±2 kJ/mol)

CC(C)C1CCCC(C2CC2)O1 + [H][H] -> C1CCC(C2CC2)OC1 + CCC; broken C-C in CC(C)C1CCCC(C2CC2)O1 360.4, H-H in [H][H] 435.4; formed C-H in C1CCC(C2CC2)OC1 401.2, C-H in CCC 411.8; ΔH 795.8 - 813.0 = -17.2 kJ/mol